Calculated reaction thermochemistry (gas phase, 298.15 K, machine-learned potential, ±3 kJ/mol):

{"reaction": "Nc1ccc(CC=O)cc1 + C (methane) ⇌ CC=O (acetaldehyde) + Cc1ccc(N)cc1", "delta_h_kj_per_mol": 10, "delta_g_kj_per_mol": 0}
{"reaction": "Nc1ccc(CC=O)cc1 + ClCl (chlorine) ⇌ Nc1ccc(CC=O)c(Cl)c1 + Cl (hydrogen chloride)", "delta_h_kj_per_mol": -125, "delta_g_kj_per_mol": -122}
{"reaction": "Nc1ccc(CC=O)cc1 + CN (methylamine) ⇌ CN=CCc1ccc(N)cc1 + O (water)", "delta_h_kj_per_mol": -21, "delta_g_kj_per_mol": -14}
{"reaction": "Nc1ccc(CC=O)cc1 + O[N+](=O)[O-] (nitric acid) ⇌ Nc1ccc(CC=O)c([N+](=O)[O-])c1 + O (water)", "delta_h_kj_per_mol": -122, "delta_g_kj_per_mol": -113}
{"reaction": "Nc1ccc(CC=O)cc1 + CO (methanol) ⇌ COC(O)Cc1ccc(N)cc1", "delta_h_kj_per_mol": -56, "delta_g_kj_per_mol": 0}
{"reaction": "Nc1ccc(CC=O)cc1 + O (water) ⇌ Nc1ccc(CC(O)O)cc1", "delta_h_kj_per_mol": -36, "delta_g_kj_per_mol": 14}
{"reaction": "Nc1ccc(CC=O)cc1 + ClCl (chlorine) ⇌ Nc1ccc(CC=O)cc1Cl + Cl (hydrogen chloride)", "delta_h_kj_per_mol": -127, "delta_g_kj_per_mol": -124}
{"reaction": "Nc1ccc(CC=O)cc1 + NO (hydroxylamine) ⇌ Nc1ccc(CC=NO)cc1 + O (water)", "delta_h_kj_per_mol": -54, "delta_g_kj_per_mol": -47}